Computed electron affinities of radicals (gas phase, 298.15 K, ±0.02 eV):

radical: anion; electron affinity (eV)
- CCN1CC[C](C(N)=O)C1: CCN1CC[C-](C(N)=O)C1; 1.370
- COc1ccc([S])[nH]1: COc1ccc([S-])[nH]1; 1.706
- COC1=CC=C(S)[N]1: COc1ccc(S)[n-]1; 1.851
- C=CC([N]C=Cc1ccncc1)C(C)C: C=CC([N-]C=Cc1ccncc1)C(C)C; 2.122
- O=C(O)[CH]C=CB(O)O: O=C(O)[CH-]C=CB(O)O; 2.305
- C[N]C(=O)NCC(C)C: C[N-]C(=O)NCC(C)C; 2.317
- CNC(=O)[N]CC(C)C: CNC(=O)[N-]CC(C)C; 2.360
- [CH2]C(=O)c1ccc2cc(C(F)(F)F)oc2c1: [CH2-]C(=O)c1ccc2cc(C(F)(F)F)oc2c1; 2.375
- CCN1CCC(C([NH])=O)C1: CCN1CCC(C([NH-])=O)C1; 2.942
- [O]B(O)C=CCC(=O)O: O=C(O)CC=CB([O-])O; 3.251
- [O]C(=O)CC=CB(O)O: O=C([O-])CC=CB(O)O; 4.252